Calculated heats of reaction (gas phase, 298.15 K, ±0.6 kcal/mol):

reaction	reaction enthalpy (kcal/mol)	ΔG (kcal/mol)
FC1CC1C=CCCl + [H][H] → FC1CC1CCCCl	-29.0	-19.8
FC1CC1C=CCCl + C=CC=C → FC1CC1C1CC=CCC1CCl	-40.9	-25.4
FC1CC1C=CCCl + [H][H] → FCCCC=CCCl	-36.6	-29.0
FC1CC1C=CCCl + C → C=CC1CC1F + CCCl	4.0	2.1
FC1CC1C=CCCl + O → OC(CCl)CC1CC1F	-11.8	0.1
FC1CC1C=CCCl + BrBr → FC1CC1C(Br)C(Br)CCl	-28.4	-16.4
FC1CC1C=CCCl + [H][H] → CC(C=CCCl)CF	-37.5	-29.5
FC1CC1C=CCCl + Br → FC1CC1C(Br)CCCl	-17.5	-6.1